Tautomers (computed, isolated molecules, 298.15 K, ±0.016 to 0.04 eV)

tautomer A: tautomer B; ΔH (A to B) (eV); ΔG (A to B) (eV); B at equilibrium (%)
- N=C(O)N1CCC(c2ccccc2)CC1: NC(=O)N1CCC(c2ccccc2)CC1; -0.659; -0.654; >99
- CC(C)(C)C1=CC(=Cc2ccccc2)NC=C1: CC(C)(C)c1ccnc(Cc2ccccc2)c1; -0.758; -0.755; >99
- CC(=O)Nc1cccc(C=CCN=C(C)O)c1: CC(=O)NCC=Cc1cccc(NC(C)=O)c1; -0.674; -0.599; >99
- C=C(O)NCC=Cc1cccc(NC(=C)O)c1: CC(=O)NCC=Cc1cccc(NC(C)=O)c1; -2.245; -2.227; >99
- C=C(O)NCC=Cc1cccc(N=C(C)O)c1: CC(=O)NCC=Cc1cccc(NC(C)=O)c1; -1.620; -1.596; >99
- C=C(O)Nc1cccc(C=CCN=C(C)O)c1: CC(=O)NCC=Cc1cccc(NC(C)=O)c1; -1.742; -1.712; >99
- CC(=CO)Cc1ccccc1: CC(C=O)Cc1ccccc1; -0.313; -0.295; >99
- N#CC1C=C(O)N(N)CC1: N#CC1CCN(N)C(=O)C1; -0.856; -0.901; >99
- C=C(O)CNS(=O)(=O)c1cccc(N=C(C)O)c1: CC(=O)CNS(=O)(=O)c1cccc(NC(C)=O)c1; -1.042; -1.065; >99
- CC(O)=CNS(=O)(=O)c1cccc(N=C(C)O)c1: CC(=O)CNS(=O)(=O)c1cccc(NC(C)=O)c1; -0.773; -0.806; >99
- C=C(O)CNS(=O)(=O)c1cccc(NC(=C)O)c1: CC(=O)CNS(=O)(=O)c1cccc(NC(C)=O)c1; -1.683; -1.710; >99
- C=C(O)CNS(=O)(=O)c1cccc(NC(C)=O)c1: CC(=O)CNS(=O)(=O)c1cccc(NC(C)=O)c1; -0.584; -0.599; >99
- C=C(O)OCc1cccc(C=C(O)O)c1: CC(=O)OCc1cccc(CC(=O)O)c1; -2.031; -2.083; >99
- CC(=O)OCc1cccc(C=C(O)O)c1: CC(=O)OCc1cccc(CC(=O)O)c1; -0.814; -0.840; >99
- C=C(O)OCc1cccc(CC(=O)O)c1: CC(=O)OCc1cccc(CC(=O)O)c1; -1.136; -1.149; >99
- NCc1nc2cc(CO)ccc2[nH]1: NCc1nc2ccc(CO)cc2[nH]1; 0.005; 0.003; 47
- C=CC(OC(O)=CCO)c1ccccc1: C=CC(OC(=O)CCO)c1ccccc1; -1.137; -1.137; >99
- CC(C)(C)NC(=N)O: CC(C)(C)NC(N)=O; -0.718; -0.709; >99
- CC(C)(C)N=C(N)O: CC(C)(C)NC(N)=O; -0.749; -0.752; >99
- C[Si](C)(C)c1cc(F)c(C=C(O)c2onc3ncccc23)cn1: C[Si](C)(C)c1cc(F)c(CC(=O)c2onc3ncccc23)cn1; -0.259; -0.278; >99
- COC(O)=CC(O)=C(O)NCCO: COC(=O)CC(O)C(=O)NCCO; -2.233; -2.213; >99
- COC(=O)CC(O)C(O)=NCCO: COC(=O)CC(O)C(=O)NCCO; -0.579; -0.592; >99
- COC(=O)C=C(O)C(O)NCCO: COC(=O)CC(O)C(=O)NCCO; -0.874; -0.904; >99
- COC(O)=CC(O)C(=O)NCCO: COC(=O)CC(O)C(=O)NCCO; -1.165; -1.170; >99